Molecules relaxed and distorted, computed positions (Å). Atoms in the order of the SMILES, hydrogens last

C#C[C@H]1C=C[C@H](OC(F)(F)F)C=C1

20.2 kcal/mol higher:
C1: at (3.598, -0.900, -1.793)
C2: at (2.845, -0.649, -0.886)
C3: at (1.916, -0.344, 0.209)
C4: at (1.333, 1.031, 0.042)
C5: at (0.027, 1.270, -0.044)
C6: at (-1.004, 0.193, -0.001)
O7: at (-2.073, 0.519, 1.053)
C8: at (-3.189, 0.698, 0.737)
F9: at (-3.732, -0.367, 0.129)
F10: at (-3.327, 1.725, -0.115)
F11: at (-3.898, 0.962, 1.819)
C12: at (-0.441, -1.168, 0.235)
C13: at (0.863, -1.412, 0.322)
H14: at (4.258, -1.119, -2.596)
H15: at (2.503, -0.351, 1.135)
H16: at (2.039, 1.849, -0.012)
H17: at (-0.341, 2.282, -0.157)
H18: at (-1.586, 0.199, -0.924)
H19: at (-1.159, -1.972, 0.331)
H20: at (1.218, -2.422, 0.475)

Relaxed:
C1: at (3.598, -0.900, -1.793)
C2: at (2.845, -0.649, -0.886)
C3: at (1.916, -0.344, 0.209)
C4: at (1.333, 1.031, 0.042)
C5: at (0.027, 1.270, -0.044)
C6: at (-1.004, 0.193, -0.001)
O7: at (-1.921, 0.495, 1.097)
C8: at (-3.189, 0.698, 0.737)
F9: at (-3.732, -0.367, 0.129)
F10: at (-3.327, 1.725, -0.115)
F11: at (-3.898, 0.962, 1.819)
C12: at (-0.441, -1.168, 0.235)
C13: at (0.863, -1.412, 0.322)
H14: at (4.258, -1.119, -2.596)
H15: at (2.503, -0.351, 1.135)
H16: at (2.039, 1.849, -0.012)
H17: at (-0.341, 2.282, -0.157)
H18: at (-1.586, 0.199, -0.924)
H19: at (-1.159, -1.972, 0.331)
H20: at (1.218, -2.422, 0.475)

O=[N+]([O-])/C=N/Cc1ccncc1

Relaxed:
O1: at (0.160, 3.923, -1.038)
N2: at (-0.238, 3.784, 0.098)
O3: at (-0.815, 4.624, 0.780)
C4: at (-0.033, 2.486, 0.788)
N5: at (0.567, 1.570, 0.192)
C6: at (0.748, 0.319, 0.911)
C7: at (0.246, -0.847, 0.098)
C8: at (0.261, -0.837, -1.292)
C9: at (-0.183, -1.965, -1.971)
N10: at (-0.628, -3.072, -1.372)
C11: at (-0.639, -3.068, -0.038)
C12: at (-0.220, -1.992, 0.735)
H13: at (-0.462, 2.509, 1.787)
H14: at (0.267, 0.324, 1.894)
H15: at (1.824, 0.205, 1.064)
H16: at (0.600, 0.035, -1.834)
H17: at (-0.183, -1.978, -3.053)
H18: at (-1.006, -3.968, 0.439)
H19: at (-0.266, -2.050, 1.814)

16.3 kcal/mol higher:
O1: at (0.160, 3.923, -1.038)
N2: at (-0.238, 3.784, 0.098)
O3: at (-0.815, 4.624, 0.780)
C4: at (-0.033, 2.486, 0.788)
N5: at (0.567, 1.570, 0.192)
C6: at (0.748, 0.319, 0.911)
C7: at (0.246, -0.847, 0.098)
C8: at (0.261, -0.837, -1.292)
C9: at (-0.183, -1.967, -2.101)
N10: at (-0.628, -3.072, -1.372)
C11: at (-0.639, -3.068, -0.038)
C12: at (-0.220, -1.992, 0.735)
H13: at (-0.462, 2.509, 1.787)
H14: at (0.267, 0.324, 1.894)
H15: at (1.824, 0.205, 1.064)
H16: at (0.600, 0.035, -1.834)
H17: at (-0.183, -1.978, -3.053)
H18: at (-1.006, -3.968, 0.439)
H19: at (-0.266, -2.050, 1.814)